Isomers, computed (isolated molecules, 298.15 K, machine-learned potential, ±1 kJ/mol)

C10H18N2O4S

isomer,relative enthalpy (kJ/mol)
CO[C@H]1C[C@H]1C(=O)N[C@H]1CNC[C@@H]1S(C)(=O)=O,10.7
CO[C@H]1C[C@H]1C(=O)N[C@@H]1CNC[C@@H]1S(C)(=O)=O,16.0
CO[C@H]1C[C@@H]1C(=O)N[C@H]1CNC[C@H]1S(C)(=O)=O,9.9
CO[C@H]1C[C@@H]1C(=O)N[C@H]1CNC[C@@H]1S(C)(=O)=O,0.0

C12H16N2O

isomer,relative enthalpy (kJ/mol)
C=CO[C@H](/C=C/c1ccncc1)N(C)C,0.0
C=CO[C@H](/C=C\c1ccncc1)N(C)C,5.1

C9H14O

isomer,relative enthalpy (kJ/mol)
C=CC(C=C)O/C=C/CC,1.6
C=CC(C=C)O/C=C\CC,0.0

C11H13ClN2O

isomer,relative enthalpy (kJ/mol)
CN(C)[C@H]1C(=O)N[C@H]1c1ccc(Cl)cc1,2.6
CN(C)[C@H]1C(=O)N[C@@H]1c1ccc(Cl)cc1,0.0